# Conformers (computed, gas phase, atoms numbered as in the SMILES, hydrogens last, from a machine-learned potential, ±0.1 kcal/mol)

## C=CN(C(=O)Nc1cncnc1)[C@@H]1CCC[C@H](S)[C@@H]1C

conformer,shape,ΔE (kcal/mol)
1,C1-C2-N3-C4 -143°; C2-N3-C4-O5 -163°; N3-C4-N6-C7 178°; C4-N6-C7-C8 25°; C2-N3-C13-C14 16°; N3 on C13 equatorial; S18 on C17 equatorial; C20 on C19 axial,0.00
2,C1-C2-N3-C4 122°; C2-N3-C4-O5 164°; N3-C4-N6-C7 -177°; C4-N6-C7-C8 157°; C2-N3-C13-C14 43°; N3 on C13 equatorial; S18 on C17 equatorial; C20 on C19 axial,0.29
3,C1-C2-N3-C4 27°; C2-N3-C4-O5 -155°; N3-C4-N6-C7 -174°; C4-N6-C7-C8 1°; C2-N3-C13-C14 -153°; N3 on C13 equatorial; S18 on C17 equatorial; C20 on C19 axial,0.76
4,C1-C2-N3-C4 -161°; C2-N3-C4-O5 -3°; N3-C4-N6-C7 -176°; C4-N6-C7-C8 154°; C2-N3-C13-C14 28°; N3 on C13 equatorial; S18 on C17 equatorial; C20 on C19 axial,2.37
5,C1-C2-N3-C4 -155°; C2-N3-C4-O5 -159°; N3-C4-N6-C7 48°; C4-N6-C7-C8 -163°; C2-N3-C13-C14 21°; N3 on C13 equatorial; S18 on C17 equatorial; C20 on C19 axial,2.99

## C=CN(C(=O)c1nccc2cncnc12)c1ncno1

conformer,shape,ΔE (kcal/mol)
1,C1-C2-N3-C4 170°; C2-N3-C4-O5 -5°; N3-C4-C6-N7 -63°; C2-N3-C16-N17 136°,0.00
2,C1-C2-N3-C4 -178°; C2-N3-C4-O5 -7°; N3-C4-C6-N7 -62°; C2-N3-C16-N17 -37°,0.02
3,C1-C2-N3-C4 167°; C2-N3-C4-O5 -6°; N3-C4-C6-N7 122°; C2-N3-C16-N17 145°,0.03
4,C1-C2-N3-C4 -3°; C2-N3-C4-O5 13°; N3-C4-C6-N7 62°; C2-N3-C16-N17 25°,1.09
5,C1-C2-N3-C4 9°; C2-N3-C4-O5 10°; N3-C4-C6-N7 -124°; C2-N3-C16-N17 -155°,1.24

## C=CN(C(=O)c1nncc(C(=O)OC)n1)C(=O)c1ncns1

conformer,shape,ΔE (kcal/mol)
1,C1-C2-N3-C4 176°; C2-N3-C4-O5 19°; N3-C4-C6-N7 24°; C9-C10-C11-O12 3°; C10-C11-O13-C14 -179°,0.00
2,C1-C2-N3-C4 7°; C2-N3-C4-O5 -32°; N3-C4-C6-N7 166°; C9-C10-C11-O12 5°; C10-C11-O13-C14 180°,0.21
3,C1-C2-N3-C4 175°; C2-N3-C4-O5 19°; N3-C4-C6-N7 -162°; C9-C10-C11-O12 -6°; C10-C11-O13-C14 -179°,0.21
4,C1-C2-N3-C4 175°; C2-N3-C4-O5 19°; N3-C4-C6-N7 26°; C9-C10-C11-O12 -167°; C10-C11-O13-C14 -179°,1.39